**Isomers, computed (isolated molecules, 298.15 K, machine-learned potential, ±1 kJ/mol)**

C6H9N3O:

| isomer | ΔH relative to the lowest isomer listed (kJ/mol) |
| --- | --- |
| CC/C(=C\N)c1conn1 | 7.8 |
| CC/C(=C/N)c1conn1 | 0.0 |

C12H21FO4:

| isomer | ΔH relative to the lowest isomer listed (kJ/mol) |
| --- | --- |
| CO[C@]1(C(=O)O)CCCCCC[C@@H]1OCCF | 10.8 |
| CO[C@]1(C(=O)O)CCCCCC[C@H]1OCCF | 0.0 |